## Computed isomers of C6H11NSi (isolated molecules, 298.15 K, ±0.8 kJ/mol)

isomer                        relative enthalpy (kJ/mol)
N[C@H]1C=C[C@H]([SiH3])C=C1   0.0
N[C@H]1C=C[C@@H]([SiH3])C=C1  0.1